Heart of single atoms of H, O and S, H6S7O7, calculated:

Start (Å):
S 0.07 1.38 -0.00
O 0.70 2.75 0.04
H 1.91 3.46 0.06
S 3.07 3.25 -0.03
O 4.36 2.43 -0.17
H 4.62 1.14 -0.08
S 4.16 -0.28 0.04
O 3.37 -1.34 0.03
H 2.37 -2.28 0.02
S 1.25 -3.12 0.11
O 0.24 -4.38 0.03
H -1.28 -3.32 0.00
S -2.39 -2.30 -0.04
O -3.22 -1.34 0.08
H -4.25 -0.34 0.09
S -4.53 1.03 0.04
O -4.21 2.40 0.07
H -3.28 3.26 -0.07
S -1.80 3.42 0.02
O -0.68 2.71 0.02

Relaxed: H2S2O2, HS2O2 and 3 HSO
Energy released: 35.4 eV, ±2%

Relaxed positions (Å):
S (-0.90, 0.86, -0.87); O (0.66, 1.27, -0.84); H (1.13, 0.64, -0.28); S (3.72, 2.31, -0.18); O (4.60, 1.48, 0.90); H (4.51, 0.54, 0.67); S (3.69, -1.23, -0.58); O (3.18, -0.36, -1.84); H (3.25, 0.59, -1.59); S (0.06, -1.53, 0.31); O (0.64, -2.76, 1.28); H (0.98, -2.36, 2.09); S (-1.90, -1.84, 1.02); O (-2.90, -1.23, 0.13); H (-4.23, 0.52, -0.01); S (-5.29, 1.23, -0.48); O (-4.74, 2.61, -0.70); H (-2.88, 3.19, 0.07); S (-1.66, 3.15, 0.62); O (-1.47, 1.46, 0.54)

Heated to 2200 K, 1.5 ps at each temperature: HS2O2, H2S2O, HSO2 and 2 HSO

Table of single atoms of H, O and S, H6S8O7:

Start (Å):
S (-2.59, -1.60, 0.02); O (-1.41, -1.80, 0.02); S (1.08, -1.57, 0.06); O (2.28, -1.61, 0.09); H (2.54, -0.74, -0.03); S (2.43, 0.54, -0.03); O (2.49, 1.71, 0.04); H (1.30, 1.69, -0.06); S (0.06, 1.73, 0.01); O (-1.01, 1.68, -0.02); H (-2.38, 1.68, -0.03); S (-2.55, 0.71, 0.02); O (-2.39, -0.40, 0.09); H (-2.41, -1.71, -1.26); S (-2.48, -1.72, -2.61); O (-2.49, 1.63, -1.35); H (-2.45, 1.75, -2.52); S (2.63, -1.72, -1.29); O (2.53, -1.67, -2.59); H (2.55, 1.68, -1.23); S (2.50, 1.76, -2.48)

Relaxed: H2S3O3, H2SO, SO2 (sulfur dioxide), SO and 2 HS
Energy released: 2074 kcal/mol, ±2%

Relaxed positions (Å):
S -1.74 -1.49 -1.08
O -0.66 -2.21 -0.47
S 1.61 -2.65 1.08
O 2.92 -3.06 1.99
H 3.04 -2.38 2.66
S 1.96 0.17 0.70
O 2.74 1.43 -0.02
H 2.23 1.67 -0.81
S -0.90 2.73 0.36
O -1.17 4.18 0.45
H -3.82 3.57 -0.27
S -4.56 2.49 -0.58
O -1.77 -0.07 -0.81
H 0.34 -2.10 -3.31
S -0.72 -1.38 -3.72
O -3.63 1.91 -1.83
H -3.02 1.25 -1.45
S 2.71 -1.47 -0.34
O 2.12 -1.51 -1.70
H 1.75 0.30 -3.46
S 0.82 0.61 -2.55

Heated to 2200 K, 1.5 ps at each temperature: HS2O2, H2SO, H2S2, SO2, HSO and SO